# Proton affinities of O=[N+]([O-])c1cc(Cl)no1, calculated (isolated molecules, 298.15 K, machine-learned potential, ±0.02 eV)

ion formed,atom,proton affinity (eV)
O=[N+]([O-])c1cc(Cl)[nH+]o1,N,7.972